## Computed proton affinities (isolated molecules, 298.15 K, machine-learned potential, ±2 kJ/mol)

### CCC(O)NC(=O)c1ccccc1

ion formed: atom; proton affinity (kJ/mol)
CCC(O)NC(=[OH+])c1ccccc1: O; 909.8

### C=Cc1cnc(OC)cn1

C=Cc1cnc(OC)c[nH+]1: N; 908.8
C=Cc1c[nH+]c(OC)cn1: N; 896.5
C=Cc1cnc([OH+]C)cn1: O; 756.3

### Nc1cnc(S(=O)(=O)c2nnsn2)o1

Nc1c[nH+]c(S(=O)(=O)c2nnsn2)o1: N; 883.1
Nc1cnc(S(=O)(=O)c2nsn[nH+]2)o1: N; 842.4
Nc1cnc(S(=O)(=[OH+])c2nnsn2)o1: O; 796.8
Nc1cnc(S(=O)(=O)c2nns[nH+]2)o1: N; 792.7
[NH3+]c1cnc(S(=O)(=O)c2nnsn2)o1: N; 784.7
Nc1cnc(S(=O)(=O)c2n[nH+]sn2)o1: N; 778.6

### CSC(O)C(=O)OCBr

CSC(O)C(=[OH+])OCBr: O; 818.2
C[SH+]C(O)C(=O)OCBr: S; 811.4
CSC([OH2+])C(=O)OCBr: O; 791.5
CSC(O)C(=O)[OH+]CBr: O; 740.2

### CC(C)CN(C)C(=O)CC(F)(F)F

CC(C)CN(C)C(=[OH+])CC(F)(F)F: O; 896.0

### OC(=Cc1ccco1)CF

[OH2+]C(=Cc1ccco1)CF: O; 779.9

### CCOC(=O)C(O)SC

CCOC(=[OH+])C(O)SC: O; 846.4
CCOC(=O)C(O)[SH+]C: S; 829.0
CCOC(=O)C([OH2+])SC: O; 810.9
CC[OH+]C(=O)C(O)SC: O; 770.1

### CC(=O)NC=NC(=O)Cc1cccs1

CC(=O)NC=[NH+]C(=O)Cc1cccs1: N; 948.0
CC(=O)NC=NC(=[OH+])Cc1cccs1: O; 899.0

### Nc1ccc(CC[N+](=O)[O-])cc1

[NH3+]c1ccc(CC[N+](=O)[O-])cc1: N; 876.5

### COC(=O)n1c(CC(=O)c2ccccc2)ccc1NN

COC(=O)n1c(CC(=O)c2ccccc2)ccc1N[NH3+]: N; 951.5
COC(=O)n1c(CC(=O)c2ccccc2)ccc1[NH2+]N: N; 933.7
COC(=O)n1c(CC(=[OH+])c2ccccc2)ccc1NN: O; 927.3

### O=Cc1cc([SiH3])[nH]n1

O=Cc1cc([SiH3])[nH][nH+]1: N; 874.6
[OH+]=Cc1cc([SiH3])[nH]n1: O; 846.2